Conformers (computed, gas phase, atoms numbered as in the SMILES, hydrogens last, machine-learned potential, ±0.4 kJ/mol)

C=CCCCC#CC

{"conformer": "1", "shape": "C1-C2-C3-C4 115°; C2-C3-C4-C5 -65°; C3-C4-C5-C6 -62°", "energy_above_the_lowest_kj_per_mol": 0.00}
{"conformer": "2", "shape": "C1-C2-C3-C4 -117°; C2-C3-C4-C5 -178°; C3-C4-C5-C6 63°", "energy_above_the_lowest_kj_per_mol": 1.33}
{"conformer": "3", "shape": "C1-C2-C3-C4 119°; C2-C3-C4-C5 178°; C3-C4-C5-C6 63°", "energy_above_the_lowest_kj_per_mol": 1.79}
{"conformer": "4", "shape": "C1-C2-C3-C4 119°; C2-C3-C4-C5 -65°; C3-C4-C5-C6 -179°", "energy_above_the_lowest_kj_per_mol": 2.02}
{"conformer": "5", "shape": "C1-C2-C3-C4 118°; C2-C3-C4-C5 179°; C3-C4-C5-C6 -180°", "energy_above_the_lowest_kj_per_mol": 2.54}

C=CCCCC(=O)OC

{"conformer": "1", "shape": "C1-C2-C3-C4 -118°; C2-C3-C4-C5 61°; C3-C4-C5-C6 66°; C4-C5-C6-O7 18°; C5-C6-O8-C9 -178°", "energy_above_the_lowest_kj_per_mol": 0.00}
{"conformer": "2", "shape": "C1-C2-C3-C4 -117°; C2-C3-C4-C5 62°; C3-C4-C5-C6 -78°; C4-C5-C6-O7 -37°; C5-C6-O8-C9 179°", "energy_above_the_lowest_kj_per_mol": 1.08}
{"conformer": "3", "shape": "C1-C2-C3-C4 118°; C2-C3-C4-C5 178°; C3-C4-C5-C6 -69°; C4-C5-C6-O7 -16°; C5-C6-O8-C9 178°", "energy_above_the_lowest_kj_per_mol": 1.19}
{"conformer": "4", "shape": "C1-C2-C3-C4 119°; C2-C3-C4-C5 -65°; C3-C4-C5-C6 -179°; C4-C5-C6-O7 -2°; C5-C6-O8-C9 180°", "energy_above_the_lowest_kj_per_mol": 1.70}
{"conformer": "5", "shape": "C1-C2-C3-C4 -117°; C2-C3-C4-C5 -177°; C3-C4-C5-C6 -70°; C4-C5-C6-O7 -14°; C5-C6-O8-C9 178°", "energy_above_the_lowest_kj_per_mol": 1.88}

C=CCCCC(C)C

{"conformer": "1", "shape": "C1-C2-C3-C4 -118°; C2-C3-C4-C5 -179°; C3-C4-C5-C6 175°; C4-C5-C6-C7 -175°", "energy_above_the_lowest_kj_per_mol": 0.00}
{"conformer": "2", "shape": "C1-C2-C3-C4 121°; C2-C3-C4-C5 -61°; C3-C4-C5-C6 -58°; C4-C5-C6-C7 180°", "energy_above_the_lowest_kj_per_mol": 0.08}
{"conformer": "3", "shape": "C1-C2-C3-C4 -120°; C2-C3-C4-C5 65°; C3-C4-C5-C6 173°; C4-C5-C6-C7 63°", "energy_above_the_lowest_kj_per_mol": 0.33}
{"conformer": "4", "shape": "C1-C2-C3-C4 121°; C2-C3-C4-C5 -66°; C3-C4-C5-C6 177°; C4-C5-C6-C7 -174°", "energy_above_the_lowest_kj_per_mol": 0.41}
{"conformer": "5", "shape": "C1-C2-C3-C4 0°; C2-C3-C4-C5 180°; C3-C4-C5-C6 175°; C4-C5-C6-C7 62°", "energy_above_the_lowest_kj_per_mol": 0.88}